## Isomers, computed (gas phase, 298.15 K)

### C10H19N2O2PS (±0.011 eV)

isomer: enthalpy above the lowest of these (eV)
- COC(=O)[C@]12CCS[C@H]1N(P(C)C)CNC2: 0.000
- COC(=O)[C@]12CCS[C@@H]1N(P(C)C)CNC2: 0.362

### C13H13NO4 (±0.03 eV)

- CC(=O)OCC(=O)C[C@H](O)c1ccc(C#N)cc1: 0.000
- C=C(C)C(=O)/C=C\[C@H](O)c1ccc([N+](=O)[O-])cc1: 3.788
- C#CC[C@H](Cc1ccc([N+](=O)[O-])cc1)OC(C)=O: 3.851
- C=C(CO/C=C\c1ccc([N+](=O)[O-])cc1)C(C)=O: 4.005
- O=C(/C=C\[C@H](O)c1ccc([N+](=O)[O-])cc1)C1CC1: 4.091

### C15H16N2O (±0.012 eV)

- C=C[C@H](N/C=C\c1ccco1)c1ccc(N)cc1: 0.000
- C=C[C@H](N/C=C/c1ccco1)c1ccc(N)cc1: 0.040

### C12H14ClN (±0.01 eV)

- C=C[C@H](N/C=C\Cl)c1ccc(C)cc1: 0.000
- C=C[C@H](N/C=C/Cl)c1ccc(C)cc1: 0.108